Geometry and vibrations of CO/C(CS(C)(=O)=O)=N/CB(O)O, C5H12BNO5S, calculated (isolated molecules, Å, at the energy minimum)

25
CO/C(CS(C)(=O)=O)=N/CB(O)O C5H12BNO5S
C -1.927 -1.138 1.617
O -1.055 -0.008 1.621
C -0.002 -0.083 0.779
C 0.825 1.165 0.876
S 0.256 2.485 -0.188
C -1.310 2.947 0.479
O 0.045 1.936 -1.494
O 1.164 3.576 -0.000
N 0.194 -1.093 0.047
C 1.340 -1.119 -0.871
B 1.253 -2.419 -1.766
O 2.223 -2.660 -2.687
O 0.218 -3.284 -1.606
H -2.699 -0.910 2.343
H -1.384 -2.036 1.903
H -2.357 -1.283 0.628
H 1.846 0.993 0.539
H 0.836 1.550 1.894
H -1.980 2.094 0.446
H -1.172 3.303 1.495
H -1.669 3.749 -0.162
H 1.359 -0.229 -1.505
H 2.280 -1.128 -0.309
H 2.062 -3.471 -3.172
H -0.347 -2.937 -0.905

Vibrational wavenumbers, cm⁻¹: 21, 31, 56, 70, 99, 107, 183, 191, 208, 210, 230, 283, 285, 317, 362, 392, 437, 450, 464, 497, 504, 588, 590, 685, 711, 727, 809, 815, 853, 885, 922, 980, 984, 1025, 1052, 1084, 1094, 1160, 1185, 1186, 1224, 1229, 1261, 1282, 1337, 1358, 1384, 1408, 1442, 1448, 1457, 1462, 1475, 1479, 1492, 1513, 1737, 3009, 3055, 3066, 3068, 3088, 3134, 3154, 3171, 3171, 3187, 3756, 3864
Zero-point energy: 5.297 eV
Entropy at 298.15 K (vibrations below 60 cm^-1 counted as 60): 513.2 J/(mol K)
Rotational constants (GHz): 1.003, 0.417, 0.325